Proton affinities (calculated, gas phase, 298.15 K, ±0.02 eV)

CC(C)(C)CNS(C)(=O)=O:

ion formed: atom; proton affinity (eV)
CC(C)(C)CNS(C)(=O)=[OH+]: O; 8.565

OCCC1CCCN1:

OCCC1CCC[NH2+]1: N; 10.223

ON=CC1(S)CC1:

O[NH+]=CC1(S)CC1: N; 8.803
ON=CC1([SH2+])CC1: S; 8.375
[OH2+]N=CC1(S)CC1: O; 8.210

C#Cc1ccc(C(=O)OC)[nH]1:

C#Cc1ccc(C(=[OH+])OC)[nH]1: O; 8.896
C#Cc1ccc(C(=O)[OH+]C)[nH]1: O; 7.905

CC(=O)OC1C=C1:

CC(=[OH+])OC1C=C1: O; 8.820

CC#CC=NC(=O)CS(C)=O:

CC#CC=[NH+]C(=O)CS(C)=O: N; 9.758
CC#CC=NC(=O)CS(C)=[OH+]: O; 9.638
CC#CC=NC(=[OH+])CS(C)=O: O; 9.263

COCC(C(=O)NCS)[N+](=O)[O-]:

COCC(C(=[OH+])NCS)[N+](=O)[O-]: O; 9.060
COCC(C(=O)NC[SH2+])[N+](=O)[O-]: S; 8.434

O=S(=O)(c1c[nH]cn1)c1ccnc2c1NCCC2:

O=S(=O)(c1c[nH]cn1)c1cc[nH+]c2c1NCCC2: N; 10.152
O=S(=O)(c1c[nH]cn1)c1ccnc2c1[NH2+]CCC2: N; 9.967
O=S(=O)(c1c[nH]c[nH+]1)c1ccnc2c1NCCC2: N; 9.729